## Proton affinities (calculated, isolated molecules, 298.15 K, ±2 kJ/mol)

### CC(C)(C)c1ccnc(-c2ccccc2)n1

ion formed	atom	proton affinity (kJ/mol)
CC(C)(C)c1ccnc(-c2ccccc2)[nH+]1	N	947.2
CC(C)(C)c1cc[nH+]c(-c2ccccc2)n1	N	943.8

### CC(C)(C)c1ccnc(Br)n1

ion formed	atom	proton affinity (kJ/mol)
CC(C)(C)c1ccnc(Br)[nH+]1	N	906.3
CC(C)(C)c1cc[nH+]c(Br)n1	N	903.5

### CC(C)(C)c1ccnc(C#N)n1

ion formed	atom	proton affinity (kJ/mol)
CC(C)(C)c1ccnc(C#N)[nH+]1	N	870.7
CC(C)(C)c1cc[nH+]c(C#N)n1	N	866.1
CC(C)(C)c1ccnc(C#[NH+])n1	N	802.2

### CC(C)(C)c1ccnc(C(C)(C)C)n1

ion formed	atom	proton affinity (kJ/mol)
CC(C)(C)c1ccnc(C(C)(C)C)[nH+]1	N	959.9
CC(C)(C)c1cc[nH+]c(C(C)(C)C)n1	N	957.6

### CC(C)(C)c1ccnc(C=O)n1

ion formed	atom	proton affinity (kJ/mol)
CC(C)(C)c1ccnc(C=O)[nH+]1	N	924.3
CC(C)(C)c1cc[nH+]c(C=O)n1	N	918.5
CC(C)(C)c1ccnc(C=[OH+])n1	O	841.5

### CC(C)(C)c1ccnc(CN)n1

ion formed	atom	proton affinity (kJ/mol)
CC(C)(C)c1ccnc(CN)[nH+]1	N	974.7
CC(C)(C)c1cc[nH+]c(CN)n1	N	972.2
CC(C)(C)c1ccnc(C[NH3+])n1	N	954.6

### CC(C)(C)c1ccnc(Cc2ccccc2)n1

ion formed	atom	proton affinity (kJ/mol)
CC(C)(C)c1ccnc(Cc2ccccc2)[nH+]1	N	965.7
CC(C)(C)c1cc[nH+]c(Cc2ccccc2)n1	N	960.5

### CC(C)(C)c1ccnc(Cl)n1

ion formed	atom	proton affinity (kJ/mol)
CC(C)(C)c1ccnc(Cl)[nH+]1	N	906.4
CC(C)(C)c1cc[nH+]c(Cl)n1	N	903.5

### CC(C)(C)c1ccnc(O)n1

ion formed	atom	proton affinity (kJ/mol)
CC(C)(C)c1ccnc(O)[nH+]1	N	928.4
CC(C)(C)c1cc[nH+]c(O)n1	N	925.4
CC(C)(C)c1ccnc([OH2+])n1	O	752.6

### CC(C)(C)c1nccc(C(=O)O)n1

ion formed	atom	proton affinity (kJ/mol)
CC(C)(C)c1nccc(C(=O)O)[nH+]1	N	909.3
CC(C)(C)c1nc(C(=O)O)cc[nH+]1	N	895.0
CC(C)(C)c1nccc(C(O)=[OH+])n1	O	828.8

### CC(C)(C)c1nccc(C(N)=O)n1

ion formed	atom	proton affinity (kJ/mol)
CC(C)(C)c1nccc(C(N)=O)[nH+]1	N	920.5
CC(C)(C)c1nc(C(N)=O)cc[nH+]1	N	910.7
CC(C)(C)c1nccc(C(N)=[OH+])n1	O	880.6

### CC(C)(C)c1nccc(C2CC2)n1

ion formed	atom	proton affinity (kJ/mol)
CC(C)(C)c1nc(C2CC2)cc[nH+]1	N	955.0
CC(C)(C)c1nccc(C2CC2)[nH+]1	N	946.1